Isomers (computed, gas phase, 298.15 K)

C10H20N2O (±1 kJ/mol):

isomer                              enthalpy above the lowest of these (kJ/mol)
CC(C)(C)[C@@H]1C[C@@H](C(N)=O)CCN1  3.1
CC(C)(C)[C@@H]1C[C@H](C(N)=O)CCN1   0.0

C6H9N3OS2 (±2 kJ/mol):

isomer                 enthalpy above the lowest of these (kJ/mol)
CSCOc1nnnc(C)c1S       190.4
CN(C)c1sc(S)nc1C(N)=O  0.0